# Conformers of CN(C)c1ccnc(O)n1, calculated (isolated molecules, atoms numbered as in the SMILES, hydrogens last, from a machine-learned potential, ±0.4 kJ/mol)

| conformer | shape | ΔE (kJ/mol) |
| --- | --- | --- |
| 1 | C1-N2-C4-C5 10°; N7-C8-O9-H19 0° | 0.0 |
| 2 | C1-N2-C4-C5 10°; N7-C8-O9-H19 -180° | 3.9 |